Calculated vibrations (isolated molecules, harmonic):

CC(=O)COC(=O)[C@@H](O)C(N)=O, C6H9NO5

Frequencies (harmonic, cm-1): 40, 51, 62, 88, 112, 117, 178, 230, 294, 315, 345, 349, 436, 458, 475, 501, 520, 566, 630, 658, 691, 723, 764, 837, 882, 914, 952, 984, 1082, 1108, 1142, 1173, 1199, 1229, 1263, 1304, 1358, 1393, 1410, 1422, 1452, 1460, 1474, 1486, 1662, 1769, 1788, 1830, 3043, 3046, 3071, 3117, 3128, 3170, 3514, 3658, 3677
Zero-point energy: 4.377 eV
Entropy at 298.15 K (vibrations below 60 cm^-1 counted as 60): 468.0 J/(mol K)
Rotational constants (GHz): 1.822, 0.586, 0.498

COc1cc(C2CCC2)n[nH]1, C8H12N2O

Frequencies (harmonic, cm-1): 38, 92, 93, 112, 187, 198, 282, 286, 372, 393, 487, 501, 547, 669, 685, 710, 737, 753, 795, 881, 919, 937, 951, 988, 1023, 1040, 1041, 1093, 1116, 1157, 1186, 1188, 1204, 1235, 1245, 1254, 1260, 1269, 1286, 1323, 1349, 1447, 1473, 1484, 1492, 1502, 1505, 1516, 1521, 1555, 1632, 3034, 3058, 3060, 3068, 3082, 3105, 3116, 3122, 3134, 3170, 3272, 3694
Zero-point energy: 5.327 eV
Entropy at 298.15 K (vibrations below 60 cm^-1 counted as 60): 422.1 J/(mol K)
Rotational constants (GHz): 2.529, 0.597, 0.523

Brc1cc(Cc2ccccc2)[nH]n1, C10H9BrN2

Frequencies (harmonic, cm-1): 13, 23, 54, 138, 164, 219, 302, 322, 346, 394, 410, 490, 540, 598, 628, 664, 678, 704, 716, 786, 795, 834, 863, 931, 942, 968, 990, 1009, 1019, 1036, 1050, 1100, 1116, 1173, 1176, 1199, 1200, 1231, 1288, 1313, 1336, 1364, 1396, 1426, 1482, 1488, 1504, 1534, 1594, 1634, 1654, 3047, 3094, 3173, 3174, 3189, 3199, 3210, 3278, 3660
Zero-point energy: 4.641 eV
Entropy at 298.15 K (vibrations below 60 cm^-1 counted as 60): 446.5 J/(mol K)
Rotational constants (GHz): 2.286, 0.206, 0.203

C[C@@H]1CCC[C@@H](C2CC2)O1, C9H16O

Frequencies (harmonic, cm-1): 59, 118, 130, 205, 230, 276, 291, 311, 372, 404, 477, 496, 545, 657, 767, 807, 835, 843, 869, 886, 903, 944, 954, 968, 988, 1016, 1050, 1070, 1074, 1085, 1118, 1137, 1143, 1168, 1202, 1205, 1226, 1236, 1244, 1298, 1318, 1344, 1371, 1374, 1384, 1392, 1405, 1424, 1445, 1476, 1477, 1486, 1492, 1506, 1508, 1519, 2978, 3026, 3032, 3034, 3043, 3049, 3077, 3082, 3090, 3123, 3131, 3141, 3147, 3170, 3227, 3241
Zero-point energy: 6.455 eV
Entropy at 298.15 K (vibrations below 60 cm^-1 counted as 60): 403.0 J/(mol K)
Rotational constants (GHz): 2.117, 1.010, 0.786

FC(F)CCC1CC1, C6H10F2

Frequencies (harmonic, cm-1): 60, 85, 111, 211, 251, 343, 371, 465, 530, 580, 772, 793, 814, 842, 922, 952, 964, 1041, 1050, 1075, 1084, 1115, 1142, 1154, 1177, 1206, 1228, 1266, 1279, 1351, 1360, 1408, 1434, 1450, 1474, 1485, 1498, 1521, 3040, 3054, 3083, 3104, 3124, 3140, 3145, 3149, 3227, 3241
Zero-point energy: 4.164 eV
Entropy at 298.15 K (vibrations below 60 cm^-1 counted as 60): 377.5 J/(mol K)
Rotational constants (GHz): 4.111, 1.091, 1.015